## Calculated conformers (gas phase, atoms numbered as in the SMILES, hydrogens last, ±0.1 kcal/mol)

### N#C[C@@H](CCN)CCc1ccccc1

{"conformer": "1", "shape": "C2-C3-C4-C5 -59°; C3-C4-C5-N6 -60°; C4-C5-N6-H20 68°; C2-C3-C7-C8 57°; C3-C7-C8-C9 57°", "relative_energy_kcal_per_mol": 0.00}
{"conformer": "2", "shape": "C2-C3-C4-C5 -59°; C3-C4-C5-N6 -178°; C4-C5-N6-H20 -172°; C2-C3-C7-C8 57°; C3-C7-C8-C9 57°", "relative_energy_kcal_per_mol": 0.02}
{"conformer": "3", "shape": "C2-C3-C4-C5 -68°; C3-C4-C5-N6 -63°; C4-C5-N6-H20 -75°; C2-C3-C7-C8 -63°; C3-C7-C8-C9 178°", "relative_energy_kcal_per_mol": 0.45}
{"conformer": "4", "shape": "C2-C3-C4-C5 -59°; C3-C4-C5-N6 -63°; C4-C5-N6-H20 77°; C2-C3-C7-C8 168°; C3-C7-C8-C9 -61°", "relative_energy_kcal_per_mol": 0.56}
{"conformer": "5", "shape": "C2-C3-C4-C5 -179°; C3-C4-C5-N6 56°; C4-C5-N6-H20 -174°; C2-C3-C7-C8 -66°; C3-C7-C8-C9 175°", "relative_energy_kcal_per_mol": 0.88}

### N#CC[C@@H](CCN)C(F)(F)F

{"conformer": "1", "shape": "C2-C3-C4-C5 -47°; C3-C4-C5-C6 -54°; C4-C5-C6-N7 -52°; C5-C6-N7-H19 175°; C3-C4-C8-F9 -64°", "relative_energy_kcal_per_mol": 0.00}
{"conformer": "2", "shape": "C2-C3-C4-C5 62°; C3-C4-C5-C6 -146°; C4-C5-C6-N7 58°; C5-C6-N7-H19 67°; C3-C4-C8-F9 -59°", "relative_energy_kcal_per_mol": 0.51}
{"conformer": "3", "shape": "C2-C3-C4-C5 53°; C3-C4-C5-C6 64°; C4-C5-C6-N7 -64°; C5-C6-N7-H19 -65°; C3-C4-C8-F9 -56°", "relative_energy_kcal_per_mol": 0.80}
{"conformer": "4", "shape": "C2-C3-C4-C5 81°; C3-C4-C5-C6 -53°; C4-C5-C6-N7 80°; C5-C6-N7-H19 84°; C3-C4-C8-F9 180°", "relative_energy_kcal_per_mol": 1.68}
{"conformer": "5", "shape": "C2-C3-C4-C5 60°; C3-C4-C5-C6 -177°; C4-C5-C6-N7 52°; C5-C6-N7-H19 153°; C3-C4-C8-F9 50°", "relative_energy_kcal_per_mol": 1.77}

### N#CCC[C@@H](CBr)Cc1ccccc1

{"conformer": "1", "shape": "C2-C3-C4-C5 55°; C3-C4-C5-C6 52°; C4-C5-C6-Br7 58°; C4-C5-C8-C9 176°; C5-C8-C9-C10 106°", "relative_energy_kcal_per_mol": 0.00}
{"conformer": "2", "shape": "C2-C3-C4-C5 -52°; C3-C4-C5-C6 174°; C4-C5-C6-Br7 64°; C4-C5-C8-C9 176°; C5-C8-C9-C10 103°", "relative_energy_kcal_per_mol": 0.55}
{"conformer": "3", "shape": "C2-C3-C4-C5 53°; C3-C4-C5-C6 51°; C4-C5-C6-Br7 58°; C4-C5-C8-C9 60°; C5-C8-C9-C10 -110°", "relative_energy_kcal_per_mol": 0.88}
{"conformer": "4", "shape": "C2-C3-C4-C5 172°; C3-C4-C5-C6 52°; C4-C5-C6-Br7 58°; C4-C5-C8-C9 175°; C5-C8-C9-C10 104°", "relative_energy_kcal_per_mol": 1.24}
{"conformer": "5", "shape": "C2-C3-C4-C5 -175°; C3-C4-C5-C6 168°; C4-C5-C6-Br7 63°; C4-C5-C8-C9 177°; C5-C8-C9-C10 105°", "relative_energy_kcal_per_mol": 2.05}

### NC(=O)[C@@H](CCCl)CC1CC1

{"conformer": "1", "shape": "H12-N1-C2-O3 169°; N1-C2-C4-C5 110°; C2-C4-C5-C6 -56°; C4-C5-C6-Cl7 -60°; C2-C4-C8-C9 62°", "relative_energy_kcal_per_mol": 0.00}
{"conformer": "2", "shape": "H12-N1-C2-O3 165°; N1-C2-C4-C5 113°; C2-C4-C5-C6 -55°; C4-C5-C6-Cl7 -60°; C2-C4-C8-C9 176°", "relative_energy_kcal_per_mol": 0.96}
{"conformer": "3", "shape": "H12-N1-C2-O3 -6°; N1-C2-C4-C5 121°; C2-C4-C5-C6 178°; C4-C5-C6-Cl7 58°; C2-C4-C8-C9 59°", "relative_energy_kcal_per_mol": 1.40}
{"conformer": "4", "shape": "H12-N1-C2-O3 8°; N1-C2-C4-C5 162°; C2-C4-C5-C6 -66°; C4-C5-C6-Cl7 -64°; C2-C4-C8-C9 -62°", "relative_energy_kcal_per_mol": 1.66}

### NC(=O)[C@@H](CCCl)Cc1ccccc1

{"conformer": "1", "shape": "H15-N1-C2-O3 -175°; N1-C2-C4-C5 117°; C2-C4-C5-C6 -59°; C4-C5-C6-Cl7 -62°; C2-C4-C8-C9 64°", "relative_energy_kcal_per_mol": 0.00}
{"conformer": "2", "shape": "H15-N1-C2-O3 -164°; N1-C2-C4-C5 127°; C2-C4-C5-C6 175°; C4-C5-C6-Cl7 56°; C2-C4-C8-C9 59°", "relative_energy_kcal_per_mol": 1.13}
{"conformer": "3", "shape": "H15-N1-C2-O3 -162°; N1-C2-C4-C5 135°; C2-C4-C5-C6 -63°; C4-C5-C6-Cl7 -178°; C2-C4-C8-C9 60°", "relative_energy_kcal_per_mol": 1.45}
{"conformer": "4", "shape": "H15-N1-C2-O3 8°; N1-C2-C4-C5 79°; C2-C4-C5-C6 -138°; C4-C5-C6-Cl7 66°; C2-C4-C8-C9 179°", "relative_energy_kcal_per_mol": 2.36}
{"conformer": "5", "shape": "H15-N1-C2-O3 10°; N1-C2-C4-C5 162°; C2-C4-C5-C6 -64°; C4-C5-C6-Cl7 -62°; C2-C4-C8-C9 -67°", "relative_energy_kcal_per_mol": 2.40}

### NC(=O)[C@@H](CS)CCCc1ccccc1

{"conformer": "1", "shape": "H16-N1-C2-O3 9°; N1-C2-C4-C5 123°; C2-C4-C5-S6 -62°; C4-C5-S6-H21 74°; C2-C4-C7-C8 59°", "relative_energy_kcal_per_mol": 0.00}
{"conformer": "2", "shape": "H16-N1-C2-O3 12°; N1-C2-C4-C5 77°; C2-C4-C5-S6 -78°; C4-C5-S6-H21 -71°; C2-C4-C7-C8 172°", "relative_energy_kcal_per_mol": 0.34}
{"conformer": "3", "shape": "H16-N1-C2-O3 -10°; N1-C2-C4-C5 108°; C2-C4-C5-S6 -173°; C4-C5-S6-H21 173°; C2-C4-C7-C8 61°", "relative_energy_kcal_per_mol": 0.47}
{"conformer": "4", "shape": "H16-N1-C2-O3 -166°; N1-C2-C4-C5 -172°; C2-C4-C5-S6 65°; C4-C5-S6-H21 -69°; C2-C4-C7-C8 -55°", "relative_energy_kcal_per_mol": 1.63}
{"conformer": "5", "shape": "H16-N1-C2-O3 -14°; N1-C2-C4-C5 83°; C2-C4-C5-S6 70°; C4-C5-S6-H21 -49°; C2-C4-C7-C8 85°", "relative_energy_kcal_per_mol": 1.87}